# Electron affinities of radicals (computed, isolated molecules, 298.15 K, ±0.03 eV)

| radical | anion | electron affinity (eV) |
| --- | --- | --- |
| CC(C)C(Nc1nc(P(C)C)ns1)c1nncn1C([O])=O | CC(C)C(Nc1nc(P(C)C)ns1)c1nncn1C(=O)[O-] | 5.348 |
| [C]#CCOP(OC)OC | [C-]#CCOP(OC)OC | 3.409 |